Isomers of C11H11N3O (calculated, gas phase, 298.15 K, ±1 kJ/mol)

isomer: ΔH relative to the lowest isomer listed (kJ/mol)
COc1[nH]ncc1/N=C/c1ccccc1: 0
COc1[nH]ncc1/N=C\c1ccccc1: 27